Conformers of O=S(=O)(N[C@@]12CCCO[C@@H]1CCC[C@@H]2F)c1cccc2n[nH]nc12 (calculated, gas phase, atoms numbered as in the SMILES, hydrogens last, ±0.1 kcal/mol)

{"conformer": "1", "shape": "O1-S2-N4-C5 37°; S2-N4-C5-C6 43°; O1-S2-C16-C17 17°; N4 on C5 equatorial; C14 on C5 axial; C11 on C10 equatorial; N4 on C5 axial; C6 on C5 equatorial; O9 on C10 axial; F15 on C14 axial", "delta_e_kcal_per_mol": 0.00}
{"conformer": "2", "shape": "O1-S2-N4-C5 -155°; S2-N4-C5-C6 66°; O1-S2-C16-C17 121°; N4 on C5 equatorial; C14 on C5 axial; C11 on C10 equatorial; N4 on C5 axial; C6 on C5 equatorial; O9 on C10 axial; F15 on C14 axial", "delta_e_kcal_per_mol": 0.87}
{"conformer": "3", "shape": "O1-S2-N4-C5 -89°; S2-N4-C5-C6 -76°; O1-S2-C16-C17 116°; N4 on C5 equatorial; C14 on C5 axial; C11 on C10 equatorial; N4 on C5 axial; C6 on C5 equatorial; O9 on C10 axial; F15 on C14 axial", "delta_e_kcal_per_mol": 3.75}
{"conformer": "4", "shape": "O1-S2-N4-C5 11°; S2-N4-C5-C6 -64°; O1-S2-C16-C17 155°; N4 on C5 equatorial; C14 on C5 axial; C11 on C10 equatorial; N4 on C5 axial; C6 on C5 equatorial; O9 on C10 axial; F15 on C14 axial", "delta_e_kcal_per_mol": 4.28}
{"conformer": "5", "shape": "O1-S2-N4-C5 -147°; S2-N4-C5-C6 -167°; O1-S2-C16-C17 120°", "delta_e_kcal_per_mol": 5.14}